## Vibrations of N=C(CC1CC1)OCCCl, C7H12ClNO (computed, isolated molecules, harmonic)

Vibrational wavenumbers, cm⁻¹: 29, 58, 66, 100, 145, 172, 240, 293, 349, 387, 423, 496, 566, 666, 703, 784, 816, 836, 858, 872, 910, 916, 972, 980, 1017, 1050, 1055, 1082, 1091, 1136, 1145, 1162, 1205, 1228, 1234, 1272, 1293, 1304, 1344, 1395, 1425, 1451, 1469, 1478, 1484, 1486, 1521, 1708, 3040, 3069, 3086, 3101, 3138, 3143, 3150, 3160, 3178, 3230, 3244, 3525
Zero-point energy: 489 kJ/mol
Entropy at 298.15 K (vibrations below 60 cm^-1 counted as 60): 435.9 J/(mol K)
Rotational constants (GHz): 2.335, 0.481, 0.451